**Calculated acidities (gas phase, 298.15 K, from a machine-learned potential, ±0.02 eV)**

N#CCc1cccnn1:

| ion formed | atom | deprotonation enthalpy (eV) |
| --- | --- | --- |
| N#C[CH-]c1cccnn1 | C | 14.788 |

N#CCc1ncns1:

| ion formed | atom | deprotonation enthalpy (eV) |
| --- | --- | --- |
| N#C[CH-]c1ncns1 | C | 14.390 |